A relaxed molecule: calculated positions (bohr); atoms in the order of the SMILES, hydrogens last

## O=C(CC(F)F)C[C@@H](O)CCO

Bonds of each atom but hydrogen, with their lengths:
O1: C2 2.293
C2: O1 2.293, C3 2.856, C7 2.854
C3: C2 2.856, C4 2.840, H13 2.066, H14 2.057
C4: C3 2.840, F5 2.574, F6 2.569, H15 2.052
F5: C4 2.574
F6: C4 2.569
C7: C2 2.854, C8 2.891, H16 2.058, H17 2.062
C8: C7 2.891, O9 2.680, C10 2.881, H18 2.074
O9: C8 2.680, H19 1.824
C10: C8 2.881, C11 2.858, H20 2.065, H21 2.062
C11: C10 2.858, O12 2.701, H22 2.067, H23 2.063
O12: C11 2.701, H24 1.811

Angles: O1–C2–C3 122°, O1–C2–C7 121°, C3–C2–C7 117°, C2–C3–C4 112°, C3–C4–F5 110°, C3–C4–F6 110°, F5–C4–F6 107°, C2–C7–C8 113°, C7–C8–O9 107°, C7–C8–C10 113°, O9–C8–C10 112°, C8–C10–C11 113°, C10–C11–O12 108°

atom,x (bohr),y (bohr),z (bohr)
O1,3.191,1.020,-3.255
C2,3.044,0.216,-1.113
C3,3.834,1.793,1.133
C4,4.122,4.539,0.470
F5,5.200,5.793,2.442
F6,1.803,5.581,0.099
C7,2.060,-2.409,-0.580
C8,-0.704,-2.406,0.268
O9,-0.763,-1.481,2.783
C10,-2.398,-0.869,-1.484
C11,-5.179,-1.354,-1.040
O12,-5.752,-0.718,1.522
H13,5.640,1.065,1.823
H14,2.465,1.571,2.652
H15,5.246,4.885,-1.212
H16,2.237,-3.504,-2.314
H17,3.170,-3.299,0.913
H18,-1.345,-4.378,0.241
H19,-2.514,-1.155,3.177
H20,-1.994,1.140,-1.232
H21,-1.962,-1.337,-3.444
H22,-5.612,-3.346,-1.384
H23,-6.313,-0.207,-2.327
H24,-7.478,-1.144,1.869